Reaction thermochemistry, computed (gas phase, 298.15 K, ±0.6 kcal/mol)

{"reaction": "NC(=O)CCCCCl ⇌ C=CCCC(N)=O + Cl (hydrogen chloride)", "reaction_enthalpy_kcal_per_mol": 15.4}
{"reaction": "NC(=O)CCCCCl + ClCl (chlorine) ⇌ NC(=O)CC(Cl)CCCl + Cl (hydrogen chloride)", "reaction_enthalpy_kcal_per_mol": -31.0}
{"reaction": "NC(=O)CCCCCl + O (water) ⇌ N (ammonia) + O=C(O)CCCCCl", "reaction_enthalpy_kcal_per_mol": 0.6}
{"reaction": "NC(=O)CCCCCl + ClCl (chlorine) ⇌ NC(=O)C(Cl)CCCCl + Cl (hydrogen chloride)", "reaction_enthalpy_kcal_per_mol": -29.2}
{"reaction": "NC(=O)CCCCF + C (methane) ⇌ CCC(N)=O + CCCF", "reaction_enthalpy_kcal_per_mol": 3.3}
{"reaction": "NC(=O)CCCCF + ClCl (chlorine) ⇌ NC(=O)CC(Cl)CCF + Cl (hydrogen chloride)", "reaction_enthalpy_kcal_per_mol": -31.0}
{"reaction": "NC(=O)CCCCF + O (water) ⇌ N (ammonia) + O=C(O)CCCCF", "reaction_enthalpy_kcal_per_mol": 0.6}
{"reaction": "NC(=O)CCCCF + ClCl (chlorine) ⇌ NC(=O)CCC(Cl)CF + Cl (hydrogen chloride)", "reaction_enthalpy_kcal_per_mol": -30.5}
{"reaction": "NC(=O)CCCS + C (methane) ⇌ CC(N)=O (acetamide) + CCCS", "reaction_enthalpy_kcal_per_mol": 3.2}
{"reaction": "NC(=O)CCCS + C (methane) ⇌ CCCCS + NC=O (formamide)", "reaction_enthalpy_kcal_per_mol": 9.2}
{"reaction": "NC(=O)CCCS + O (water) ⇌ N (ammonia) + O=C(O)CCCS", "reaction_enthalpy_kcal_per_mol": 0.3}
{"reaction": "NC(=O)CCCS + ClCl (chlorine) ⇌ NC(=O)CC(Cl)CS + Cl (hydrogen chloride)", "reaction_enthalpy_kcal_per_mol": -31.9}